## Conformers of C=CC[C@@H]1C(=O)OC[C@@H]1Oc1ccccc1 (calculated, isolated molecules, atoms numbered as in the SMILES, hydrogens last, ±0.4 kJ/mol)

| conformer | shape | energy above the lowest (kJ/mol) |
| --- | --- | --- |
| 1 | C1-C2-C3-C4 -109°; C2-C3-C4-C5 -175°; C8-C9-O10-C11 80°; C9-O10-C11-C12 -3° | 0.00 |
| 2 | C1-C2-C3-C4 113°; C2-C3-C4-C5 179°; C8-C9-O10-C11 78°; C9-O10-C11-C12 0° | 1.38 |
| 3 | C1-C2-C3-C4 112°; C2-C3-C4-C5 179°; C8-C9-O10-C11 75°; C9-O10-C11-C12 4° | 1.42 |
| 4 | C1-C2-C3-C4 -110°; C2-C3-C4-C5 -175°; C8-C9-O10-C11 79°; C9-O10-C11-C12 64° | 3.94 |
| 5 | C1-C2-C3-C4 -120°; C2-C3-C4-C5 -73°; C8-C9-O10-C11 77°; C9-O10-C11-C12 0° | 4.71 |